## Conformers, computed (gas phase, atoms numbered as in the SMILES, hydrogens last, ±0.004 eV)

### c1ccc(OC[C@@H]2NC[C@H]3NCC[C@H]23)nc1

conformer: shape | energy above the lowest (eV)
1: C3-C4-O5-C6 179°; C4-O5-C6-C7 -177°; O5-C6-C7-N8 -173° | 0.000
2: C3-C4-O5-C6 -180°; C4-O5-C6-C7 81°; O5-C6-C7-N8 -179° | 0.001
3: C3-C4-O5-C6 -173°; C4-O5-C6-C7 -96°; O5-C6-C7-N8 72°; hydrogen bond N8-H···N15 2.21 Å | 0.032
4: C3-C4-O5-C6 180°; C4-O5-C6-C7 -178°; O5-C6-C7-N8 -170° | 0.048

### c1ccc(OCc2cccc3c2CCC3)nc1

1: C3-C4-O5-C6 -173°; C4-O5-C6-C7 74°; O5-C6-C7-C8 53° | 0.000
2: C3-C4-O5-C6 180°; C4-O5-C6-C7 -177°; O5-C6-C7-C8 -114° | 0.005
3: C3-C4-O5-C6 -172°; C4-O5-C6-C7 75°; O5-C6-C7-C8 -124° | 0.005
4: C3-C4-O5-C6 -174°; C4-O5-C6-C7 77°; O5-C6-C7-C8 -121° | 0.005
5: C3-C4-O5-C6 -180°; C4-O5-C6-C7 177°; O5-C6-C7-C8 106° | 0.013

### c1ccc(OCc2cccc3conc23)cc1

1: C3-C4-O5-C6 177°; C4-O5-C6-C7 78°; O5-C6-C7-C8 10° | 0.000
2: C3-C4-O5-C6 179°; C4-O5-C6-C7 -178°; O5-C6-C7-C8 -1° | 0.006